## Bond strengths (calculated, isolated molecules, 298.15 K, machine-learned potential, ±1.9 kJ/mol)

### O=C1CC(C(=O)O)N1

bond: radicals formed; bond dissociation enthalpy (kJ/mol)
C-H: O=C1C[C](C(=O)O)N1 + [H]; 368
C-C: O=C1C[CH]N1 + O=[C]O; 374
C-H: O=C1[CH]C(C(=O)O)N1 + [H]; 423
C-O: O=[C]C1CC(=O)N1 + [OH]; 458
N-H: O=C1CC(C(=O)O)[N]1 + [H]; 461
O-H: [O]C(=O)C1CC(=O)N1 + [H]; 464

### O=C1CC(C(F)(F)F)N1

C-C: O=C1C[CH]N1 + F[C](F)F; 408
C-H: O=C1C[C](C(F)(F)F)N1 + [H]; 415
C-H: O=C1[CH]C(C(F)(F)F)N1 + [H]; 429
N-H: O=C1CC(C(F)(F)F)[N]1 + [H]; 465
C-F: O=C1CC([C](F)F)N1 + [F]; 532

### O=C1CC(C2CC2)N1

C-H: O=C1C[C](C2CC2)N1 + [H]; 403
C-C: O=C1C[CH]N1 + [CH]1CC1; 414
C-H: O=C1[CH]C(C2CC2)N1 + [H]; 424
C-H: O=C1CC([C]2CC2)N1 + [H]; 447
N-H: O=C1CC(C2CC2)[N]1 + [H]; 455
C-H: O=C1CC(C2[CH]C2)N1 + [H]; 456